Computed bond dissociation enthalpy by substituent (isolated molecules, 298.15 K, from a machine-learned potential, ±1.9 kJ/mol):

| substituent | molecule | product | bond dissociation enthalpy (kJ/mol) |
| --- | --- | --- | --- |
| phenyl | O=C(O)CC#CCc1ccccc1 | O=C(O)[CH]C#CCc1ccccc1 + [H] | 347 |
| isopropyl | CC(C)CC#CCC(=O)O | CC(C)CC#C[CH]C(=O)O + [H] | 352 |
| benzyl | O=C(O)CC#CCCc1ccccc1 | O=C(O)[CH]C#CCCc1ccccc1 + [H] | 352 |
| ethyl | CCCC#CCC(=O)O | CCCC#C[CH]C(=O)O + [H] | 353 |
| cyclopropyl | O=C(O)CC#CCC1CC1 | O=C(O)[CH]C#CCC1CC1 + [H] | 353 |
| dimethylamino | CN(C)CC#CCC(=O)O | CN(C)CC#C[CH]C(=O)O + [H] | 353 |
| H | CC#CCC(=O)O | CC#C[CH]C(=O)O + [H] | 353 |
| amino | NCC#CCC(=O)O | NCC#C[CH]C(=O)O + [H] | 354 |
| vinyl | C=CCC#CCC(=O)O | C=CCC#C[CH]C(=O)O + [H] | 354 |
| methylthio | CSCC#CCC(=O)O | CSCC#C[CH]C(=O)O + [H] | 354 |
| hydroxymethyl | O=C(O)CC#CCCO | O=C(O)[CH]C#CCCO + [H] | 354 |
| acetyl | CC(=O)CC#CCC(=O)O | CC(=O)CC#C[CH]C(=O)O + [H] | 356 |
| hydroxy | O=C(O)CC#CCO | O=C(O)[CH]C#CCO + [H] | 356 |
| fluoro | O=C(O)CC#CCF | O=C(O)[CH]C#CCF + [H] | 357 |
| bromo | O=C(O)CC#CCBr | O=C(O)[CH]C#CCBr + [H] | 357 |
| chloro | O=C(O)CC#CCCl | O=C(O)[CH]C#CCCl + [H] | 358 |
| ethynyl | C#CCC#CCC(=O)O | C#CCC#C[CH]C(=O)O + [H] | 358 |
| formyl | O=CCC#CCC(=O)O | O=CCC#C[CH]C(=O)O + [H] | 358 |
| acetoxy | CC(=O)OCC#CCC(=O)O | CC(=O)OCC#C[CH]C(=O)O + [H] | 359 |
| cyano | N#CCC#CCC(=O)O | N#CCC#C[CH]C(=O)O + [H] | 360 |

| substituent | molecule | product | bond dissociation enthalpy (kJ/mol) |
| --- | --- | --- | --- |
| acetyl | CC(=O)C(N)CS | CC(=O)[CH]CS + [NH2] | 328 |
| carboxy | NC(CS)C(=O)O | [NH2] + O=C(O)[CH]CS | 344 |
| ethyl | CCC(N)CS | CC[CH]CS + [NH2] | 358 |
| H | NCCS | [NH2] + [CH2]CS | 358 |
| aminomethyl | NCC(N)CS | NC[CH]CS + [NH2] | 362 |
| methoxymethyl | COCC(N)CS | COC[CH]CS + [NH2] | 363 |
| allyl | C=CCC(N)CS | C=CC[CH]CS + [NH2] | 363 |
| fluoromethyl | NC(CF)CS | [NH2] + FC[CH]CS | 364 |
| 2-oxopropyl | CC(=O)CC(N)CS | CC(=O)C[CH]CS + [NH2] | 365 |
| cyanomethyl | N#CCC(N)CS | N#CC[CH]CS + [NH2] | 365 |
| carboxymethyl | NC(CS)CC(=O)O | [NH2] + O=C(O)C[CH]CS | 366 |
| nitro | NC(CS)[N+](=O)[O-] | [NH2] + O=[N+]([O-])[CH]CS | 369 |

| substituent | molecule | product | bond dissociation enthalpy (kJ/mol) |
| --- | --- | --- | --- |
| aminomethyl | NCCC(=O)Nc1cccc(C=O)c1 | NCCC(=O)Nc1[c]ccc(C=O)c1 + [H] | 472 |
| vinyl | C=CCC(=O)Nc1cccc(C=O)c1 | C=CCC(=O)Nc1[c]ccc(C=O)c1 + [H] | 474 |
| carboxy | O=Cc1cccc(NC(=O)CC(=O)O)c1 | O=Cc1cc[c]c(NC(=O)CC(=O)O)c1 + [H] | 474 |
| methoxycarbonyl | COC(=O)CC(=O)Nc1cccc(C=O)c1 | COC(=O)CC(=O)Nc1[c]ccc(C=O)c1 + [H] | 474 |
| methyl | CCC(=O)Nc1cccc(C=O)c1 | CCC(=O)Nc1[c]ccc(C=O)c1 + [H] | 474 |
| carbamoyl | NC(=O)CC(=O)Nc1cccc(C=O)c1 | NC(=O)CC(=O)Nc1[c]ccc(C=O)c1 + [H] | 474 |
| hydroxymethyl | O=Cc1cccc(NC(=O)CCO)c1 | O=Cc1cc[c]c(NC(=O)CCO)c1 + [H] | 474 |
| phenyl | O=Cc1cccc(NC(=O)Cc2ccccc2)c1 | O=Cc1cc[c]c(NC(=O)Cc2ccccc2)c1 + [H] | 474 |
| acetoxy | CC(=O)OCC(=O)Nc1cccc(C=O)c1 | CC(=O)OCC(=O)Nc1[c]ccc(C=O)c1 + [H] | 474 |
| trifluoromethyl | O=Cc1cccc(NC(=O)CC(F)(F)F)c1 | O=Cc1cc[c]c(NC(=O)CC(F)(F)F)c1 + [H] | 474 |
| acetamido | CC(=O)NCC(=O)Nc1cccc(C=O)c1 | CC(=O)NCC(=O)Nc1[c]ccc(C=O)c1 + [H] | 475 |
| ethynyl | C#CCC(=O)Nc1cccc(C=O)c1 | C#CCC(=O)Nc1[c]ccc(C=O)c1 + [H] | 475 |
| bromo | O=Cc1cccc(NC(=O)CBr)c1 | O=Cc1cc[c]c(NC(=O)CBr)c1 + [H] | 475 |
| methylthio | CSCC(=O)Nc1cccc(C=O)c1 | CSCC(=O)Nc1[c]ccc(C=O)c1 + [H] | 475 |
| nitro | O=Cc1cccc(NC(=O)C[N+](=O)[O-])c1 | O=Cc1cc[c]c(NC(=O)C[N+](=O)[O-])c1 + [H] | 475 |
| methoxy | COCC(=O)Nc1cccc(C=O)c1 | COCC(=O)Nc1[c]ccc(C=O)c1 + [H] | 475 |
| hydroxy | O=Cc1cccc(NC(=O)CO)c1 | O=Cc1cc[c]c(NC(=O)CO)c1 + [H] | 475 |
| amino | NCC(=O)Nc1cccc(C=O)c1 | NCC(=O)Nc1[c]ccc(C=O)c1 + [H] | 475 |
| dimethylamino | CN(C)CC(=O)Nc1cccc(C=O)c1 | CN(C)CC(=O)Nc1[c]ccc(C=O)c1 + [H] | 475 |
| fluoro | O=Cc1cccc(NC(=O)CF)c1 | O=Cc1cc[c]c(NC(=O)CF)c1 + [H] | 476 |